**Reaction enthalpies from bond strengths, calculated (isolated molecules, 298.15 K, bond dissociation enthalpies in kJ/mol, ±2 kJ/mol)**

N#CCC(O)CCF + hydrogen sulfide (S) -> FCCS + N#CCCO; broken C-C in N#CCC(O)CCF 376, S-H in hydrogen sulfide (S) 380; formed C-S in FCCS 315, C-H in N#CCCO 404; ΔH 756 - 719 = 37 kJ/mol